Tautomers, computed (gas phase, 298.15 K, ±0.4 kcal/mol)

tautomer A: tautomer B; ΔH (A to B) (kcal/mol); ΔG (A to B) (kcal/mol)
C=Cc1ccnc(N)c1: C=Cc1cc[nH]c(=N)c1; 12.7; 12.8